Conformers, calculated (isolated molecules, atoms numbered as in the SMILES, hydrogens last, machine-learned potential, ±0.004 eV)

CC(C)(C)S[C@H]1CC[C@H]2NCN[C@@](Br)(CO)[C@@]2(/C=N/O)C1

conformer	shape	energy above the lowest (eV)
1	C1-C2-S5-C6 66°; C2-S5-C6-C7 107°; N12-C13-C15-O16 -50°; C13-C15-O16-H43 -65°; C13-C17-C18-N19 -124°; S5 on C6 equatorial; N10 on C9 axial; C13 on C17 equatorial; C18 on C17 axial; C8 on C9 equatorial; Br14 on C13 axial; C15 on C13 equatorial; C18 on C17 equatorial; C21 on C17 axial	0.000
2	C1-C2-S5-C6 -36°; C2-S5-C6-C7 167°; N12-C13-C15-O16 -50°; C13-C15-O16-H43 -65°; C13-C17-C18-N19 -127°; S5 on C6 equatorial; N10 on C9 axial; C13 on C17 equatorial; C18 on C17 axial; C8 on C9 equatorial; Br14 on C13 axial; C15 on C13 equatorial; C18 on C17 equatorial; C21 on C17 axial	0.046
3	C1-C2-S5-C6 57°; C2-S5-C6-C7 135°; N12-C13-C15-O16 -174°; C13-C15-O16-H43 -59°; C13-C17-C18-N19 94°; S5 on C6 equatorial; N10 on C9 axial; C13 on C17 equatorial; C18 on C17 axial; C8 on C9 equatorial; Br14 on C13 axial; C15 on C13 equatorial; C18 on C17 equatorial; C21 on C17 axial; hydrogen bond O16-H···N19 2.06 Å	0.095
4	C1-C2-S5-C6 65°; C2-S5-C6-C7 108°; N12-C13-C15-O16 -174°; C13-C15-O16-H43 -60°; C13-C17-C18-N19 94°; S5 on C6 equatorial; N10 on C9 axial; C13 on C17 equatorial; C18 on C17 axial; C8 on C9 equatorial; Br14 on C13 axial; C15 on C13 equatorial; C18 on C17 equatorial; C21 on C17 axial; hydrogen bond O16-H···N19 2.07 Å	0.108
5	C1-C2-S5-C6 89°; C2-S5-C6-C7 170°; N12-C13-C15-O16 59°; C13-C15-O16-H43 -43°; C13-C17-C18-N19 -122°; S5 on C6 equatorial; N10 on C9 axial; C13 on C17 equatorial; C18 on C17 axial; C8 on C9 equatorial; Br14 on C13 axial; C15 on C13 equatorial; C18 on C17 equatorial; C21 on C17 axial	0.202

CC(C)(C)S[C@H]1CC[C@H]2NCN[C@@](Br)(CO)[C@@]2(/C=N\O)C1

conformer	shape	energy above the lowest (eV)
1	C1-C2-S5-C6 67°; C2-S5-C6-C7 102°; N12-C13-C15-O16 -51°; C13-C15-O16-H43 -64°; C13-C17-C18-N19 -105°; S5 on C6 equatorial; N10 on C9 axial; C13 on C17 equatorial; C18 on C17 axial; C8 on C9 equatorial; Br14 on C13 axial; C15 on C13 equatorial; C18 on C17 equatorial; C21 on C17 axial	0.000
2	C1-C2-S5-C6 -88°; C2-S5-C6-C7 70°; N12-C13-C15-O16 -51°; C13-C15-O16-H43 -65°; C13-C17-C18-N19 -104°; S5 on C6 equatorial; N10 on C9 axial; C13 on C17 equatorial; C18 on C17 axial; C8 on C9 equatorial; Br14 on C13 axial; C15 on C13 equatorial; C18 on C17 equatorial; C21 on C17 axial	0.044
3	C1-C2-S5-C6 -87°; C2-S5-C6-C7 67°; N12-C13-C15-O16 -176°; C13-C15-O16-H43 58°; C13-C17-C18-N19 -102°; S5 on C6 equatorial; N10 on C9 axial; C13 on C17 equatorial; C18 on C17 axial; C8 on C9 equatorial; Br14 on C13 axial; C15 on C13 equatorial; C18 on C17 equatorial; C21 on C17 axial	0.115